**Bond dissociation enthalpies (calculated, isolated molecules, 298.15 K, machine-learned potential, ±0.03 eV)**

CC(=O)Nc1ccc2cc(Br)oc2c1

bond,radicals formed,bond dissociation enthalpy (eV)
C-H,CC(=O)Nc1ccc2[c]c(Br)oc2c1 + [H],5.254
C-H,CC(=O)Nc1[c]c2oc(Br)cc2cc1 + [H],5.018
C-H,CC(=O)Nc1c[c]c2cc(Br)oc2c1 + [H],4.935
C-H,CC(=O)Nc1[c]cc2cc(Br)oc2c1 + [H],4.922
C-N,CC([NH])=O + Brc1cc2cc[c]cc2o1,4.765
C-H,[CH2]C(=O)Nc1ccc2cc(Br)oc2c1 + [H],4.241
N-H,CC(=O)[N]c1ccc2cc(Br)oc2c1 + [H],4.088
C-C,[CH3] + O=[C]Nc1ccc2cc(Br)oc2c1,3.821
C-Br,CC(=O)Nc1ccc2c[c]oc2c1 + [Br],3.734
C-N,C[C]=O + [NH]c1ccc2cc(Br)oc2c1,3.530

CC(=O)Nc1ccc2cc(C#N)oc2c1

bond,radicals formed,bond dissociation enthalpy (eV)
C-C,CC(=O)Nc1ccc2c[c]oc2c1 + [C]#N,5.985
C-H,CC(=O)Nc1ccc2[c]c(C#N)oc2c1 + [H],5.247
C-H,CC(=O)Nc1[c]c2oc(C#N)cc2cc1 + [H],5.023
C-H,CC(=O)Nc1c[c]c2cc(C#N)oc2c1 + [H],4.946
C-H,CC(=O)Nc1[c]cc2cc(C#N)oc2c1 + [H],4.931
C-N,CC([NH])=O + N#Cc1cc2cc[c]cc2o1,4.783
C-H,[CH2]C(=O)Nc1ccc2cc(C#N)oc2c1 + [H],4.245
N-H,CC(=O)[N]c1ccc2cc(C#N)oc2c1 + [H],4.149
C-C,[CH3] + N#Cc1cc2ccc(N[C]=O)cc2o1,3.842
C-N,C[C]=O + N#Cc1cc2ccc([NH])cc2o1,3.565

CC(=O)Nc1ccc2cc(C(C)(C)C)oc2c1

bond,radicals formed,bond dissociation enthalpy (eV)
C-H,CC(=O)Nc1ccc2[c]c(C(C)(C)C)oc2c1 + [H],5.192
C-H,CC(=O)Nc1[c]c2oc(C(C)(C)C)cc2cc1 + [H],5.005
C-H,CC(=O)Nc1c[c]c2cc(C(C)(C)C)oc2c1 + [H],4.917
C-H,CC(=O)Nc1[c]cc2cc(C(C)(C)C)oc2c1 + [H],4.915
C-C,CC(=O)Nc1ccc2c[c]oc2c1 + C[C](C)C,4.785
C-N,CC([NH])=O + CC(C)(C)c1cc2cc[c]cc2o1,4.761
C-H,[CH2]C(C)(C)c1cc2ccc(NC(C)=O)cc2o1 + [H],4.459
C-H,[CH2]C(=O)Nc1ccc2cc(C(C)(C)C)oc2c1 + [H],4.237
N-H,CC(=O)[N]c1ccc2cc(C(C)(C)C)oc2c1 + [H],4.050
C-C,[CH3] + CC(C)(C)c1cc2ccc(N[C]=O)cc2o1,3.804
C-N,C[C]=O + CC(C)(C)c1cc2ccc([NH])cc2o1,3.506
C-C,C[C](C)c1cc2ccc(NC(C)=O)cc2o1 + [CH3],3.145

CC(=O)Nc1ccc2cc(C(C)=O)oc2c1

bond,radicals formed,bond dissociation enthalpy (eV)
C-H,CC(=O)Nc1ccc2[c]c(C(C)=O)oc2c1 + [H],5.254
C-H,CC(=O)Nc1[c]c2oc(C(C)=O)cc2cc1 + [H],5.012
C-H,CC(=O)Nc1c[c]c2cc(C(C)=O)oc2c1 + [H],4.938
C-H,CC(=O)Nc1[c]cc2cc(C(C)=O)oc2c1 + [H],4.924
C-N,CC([NH])=O + CC(=O)c1cc2cc[c]cc2o1,4.782
C-C,CC(=O)Nc1ccc2c[c]oc2c1 + C[C]=O,4.613
C-H,[CH2]C(=O)Nc1ccc2cc(C(C)=O)oc2c1 + [H],4.242
C-H,[CH2]C(=O)c1cc2ccc(NC(C)=O)cc2o1 + [H],4.160
N-H,CC(=O)[N]c1ccc2cc(C(C)=O)oc2c1 + [H],4.105
C-C,[CH3] + CC(=O)c1cc2ccc(N[C]=O)cc2o1,3.829
C-C,CC(=O)Nc1ccc2cc([C]=O)oc2c1 + [CH3],3.785
C-N,C[C]=O + CC(=O)c1cc2ccc([NH])cc2o1,3.535

CC(=O)Nc1ccc2cc(C)oc2c1

bond,radicals formed,bond dissociation enthalpy (eV)
C-H,CC(=O)Nc1ccc2[c]c(C)oc2c1 + [H],5.204
C-H,CC(=O)Nc1[c]c2oc(C)cc2cc1 + [H],5.008
C-C,CC(=O)Nc1ccc2c[c]oc2c1 + [CH3],4.921
C-H,CC(=O)Nc1c[c]c2cc(C)oc2c1 + [H],4.918
C-H,CC(=O)Nc1[c]cc2cc(C)oc2c1 + [H],4.917
C-N,CC([NH])=O + Cc1cc2cc[c]cc2o1,4.757
C-H,[CH2]C(=O)Nc1ccc2cc(C)oc2c1 + [H],4.238
N-H,CC(=O)[N]c1ccc2cc(C)oc2c1 + [H],4.052
C-C,[CH3] + Cc1cc2ccc(N[C]=O)cc2o1,3.805
C-H,[CH2]c1cc2ccc(NC(C)=O)cc2o1 + [H],3.742
C-N,C[C]=O + Cc1cc2ccc([NH])cc2o1,3.506

CC(=O)Nc1ccc2cc(C3CC3)oc2c1

bond,radicals formed,bond dissociation enthalpy (eV)
C-C,CC(=O)Nc1ccc2c[c]oc2c1 + [CH]1CC1,5.281
C-H,CC(=O)Nc1ccc2[c]c(C3CC3)oc2c1 + [H],5.199
C-H,CC(=O)Nc1[c]c2oc(C3CC3)cc2cc1 + [H],5.003
C-H,CC(=O)Nc1[c]cc2cc(C3CC3)oc2c1 + [H],4.917
C-H,CC(=O)Nc1c[c]c2cc(C3CC3)oc2c1 + [H],4.916
C-N,CC([NH])=O + [c]1ccc2cc(C3CC3)oc2c1,4.758
C-H,CC(=O)Nc1ccc2cc(C3[CH]C3)oc2c1 + [H],4.727
C-H,[CH2]C(=O)Nc1ccc2cc(C3CC3)oc2c1 + [H],4.237
C-H,CC(=O)Nc1ccc2cc([C]3CC3)oc2c1 + [H],4.119
N-H,CC(=O)[N]c1ccc2cc(C3CC3)oc2c1 + [H],4.010
C-C,[CH3] + O=[C]Nc1ccc2cc(C3CC3)oc2c1,3.797
C-N,C[C]=O + [NH]c1ccc2cc(C3CC3)oc2c1,3.456

CC(=O)Nc1ccc2cc(CO)oc2c1

bond,radicals formed,bond dissociation enthalpy (eV)
C-H,CC(=O)Nc1ccc2[c]c(CO)oc2c1 + [H],5.211
C-H,CC(=O)Nc1[c]c2oc(CO)cc2cc1 + [H],5.005
C-H,CC(=O)Nc1c[c]c2cc(CO)oc2c1 + [H],4.926
C-H,CC(=O)Nc1[c]cc2cc(CO)oc2c1 + [H],4.920
C-N,CC([NH])=O + OCc1cc2cc[c]cc2o1,4.769
C-C,CC(=O)Nc1ccc2c[c]oc2c1 + [CH2]O,4.692
O-H,CC(=O)Nc1ccc2cc(C[O])oc2c1 + [H],4.602
C-H,[CH2]C(=O)Nc1ccc2cc(CO)oc2c1 + [H],4.241
N-H,CC(=O)[N]c1ccc2cc(CO)oc2c1 + [H],4.085
C-C,[CH3] + O=[C]Nc1ccc2cc(CO)oc2c1,3.817
C-N,C[C]=O + [NH]c1ccc2cc(CO)oc2c1,3.530
C-H,CC(=O)Nc1ccc2cc([CH]O)oc2c1 + [H],3.456
C-O,[CH2]c1cc2ccc(NC(C)=O)cc2o1 + [OH],3.332

CC(=O)Nc1ccc2cc(N)oc2c1

bond,radicals formed,bond dissociation enthalpy (eV)
C-H,CC(=O)Nc1ccc2[c]c(N)oc2c1 + [H],5.240
C-H,CC(=O)Nc1[c]c2oc(N)cc2cc1 + [H],5.006
C-H,CC(=O)Nc1c[c]c2cc(N)oc2c1 + [H],4.920
C-H,CC(=O)Nc1[c]cc2cc(N)oc2c1 + [H],4.912
C-N,CC(=O)Nc1ccc2c[c]oc2c1 + [NH2],4.888
C-N,CC([NH])=O + Nc1cc2cc[c]cc2o1,4.757
C-H,[CH2]C(=O)Nc1ccc2cc(N)oc2c1 + [H],4.233
N-H,CC(=O)[N]c1ccc2cc(N)oc2c1 + [H],3.965
C-C,[CH3] + Nc1cc2ccc(N[C]=O)cc2o1,3.799
C-N,C[C]=O + [NH]c1ccc2cc(N)oc2c1,3.449
N-H,CC(=O)Nc1ccc2cc([NH])oc2c1 + [H],3.410